## Electron affinities of radicals, computed (gas phase, 298.15 K, ±1.8 kJ/mol)

{"radical": "C=CC1=CC=N[N]1", "anion": "C=Cc1ccn[n-]1", "electron_affinity_kj_per_mol": 274}